## Conformers (calculated, isolated molecules, atoms numbered as in the SMILES, hydrogens last, ±0.4 kJ/mol)

### CC/C=N/OC(=O)CC(=O)O

{"conformer": "1", "shape": "C1-C2-C3-N4 -1°; C3-N4-O5-C6 173°; N4-O5-C6-O7 180°; O5-C6-C8-C9 -66°; C6-C8-C9-O10 -20°", "relative_energy_kj_per_mol": 0.0}
{"conformer": "2", "shape": "C1-C2-C3-N4 -117°; C3-N4-O5-C6 -177°; N4-O5-C6-O7 1°; O5-C6-C8-C9 -180°; C6-C8-C9-O10 180°; hydrogen bond O11-H···O7 1.74 Å", "relative_energy_kj_per_mol": 0.9}

### CC/C=N\OC(=O)CC(=O)O

{"conformer": "1", "shape": "C1-C2-C3-N4 -82°; C3-N4-O5-C6 173°; N4-O5-C6-O7 178°; O5-C6-C8-C9 -65°; C6-C8-C9-O10 -18°", "relative_energy_kj_per_mol": 0.0}
{"conformer": "2", "shape": "C1-C2-C3-N4 -83°; C3-N4-O5-C6 -173°; N4-O5-C6-O7 -178°; O5-C6-C8-C9 66°; C6-C8-C9-O10 20°", "relative_energy_kj_per_mol": 0.8}
{"conformer": "3", "shape": "C1-C2-C3-N4 -93°; C3-N4-O5-C6 -177°; N4-O5-C6-O7 179°; O5-C6-C8-C9 180°; C6-C8-C9-O10 179°; hydrogen bond O11-H···O7 1.73 Å", "relative_energy_kj_per_mol": 1.8}
{"conformer": "4", "shape": "C1-C2-C3-N4 -81°; C3-N4-O5-C6 -179°; N4-O5-C6-O7 -179°; O5-C6-C8-C9 -63°; C6-C8-C9-O10 154°", "relative_energy_kj_per_mol": 2.0}
{"conformer": "5", "shape": "C1-C2-C3-N4 -85°; C3-N4-O5-C6 172°; N4-O5-C6-O7 -5°; O5-C6-C8-C9 152°; C6-C8-C9-O10 -157°; hydrogen bond O11-H···O7 1.78 Å", "relative_energy_kj_per_mol": 3.2}

### CC/C=N\OC(=O)CCl

{"conformer": "1", "shape": "C1-C2-C3-N4 -83°; C3-N4-O5-C6 -178°; N4-O5-C6-O7 -179°; O5-C6-C8-Cl9 178°", "relative_energy_kj_per_mol": 0.0}
{"conformer": "2", "shape": "C1-C2-C3-N4 -82°; C3-N4-O5-C6 173°; N4-O5-C6-O7 173°; O5-C6-C8-Cl9 -72°", "relative_energy_kj_per_mol": 1.8}
{"conformer": "3", "shape": "C1-C2-C3-N4 84°; C3-N4-O5-C6 171°; N4-O5-C6-O7 172°; O5-C6-C8-Cl9 -71°", "relative_energy_kj_per_mol": 2.0}
{"conformer": "4", "shape": "C1-C2-C3-N4 -85°; C3-N4-O5-C6 177°; N4-O5-C6-O7 -3°; O5-C6-C8-Cl9 178°", "relative_energy_kj_per_mol": 5.0}
{"conformer": "5", "shape": "C1-C2-C3-N4 -88°; C3-N4-O5-C6 -166°; N4-O5-C6-O7 8°; O5-C6-C8-Cl9 -168°", "relative_energy_kj_per_mol": 5.1}

### CC/C=N/OC(=O)CF

{"conformer": "1", "shape": "C1-C2-C3-N4 0°; C3-N4-O5-C6 -180°; N4-O5-C6-O7 180°; O5-C6-C8-F9 -180°", "relative_energy_kj_per_mol": 0.0}
{"conformer": "2", "shape": "C1-C2-C3-N4 -117°; C3-N4-O5-C6 -178°; N4-O5-C6-O7 -180°; O5-C6-C8-F9 179°", "relative_energy_kj_per_mol": 0.5}
{"conformer": "3", "shape": "C1-C2-C3-N4 1°; C3-N4-O5-C6 -180°; N4-O5-C6-O7 0°; O5-C6-C8-F9 0°", "relative_energy_kj_per_mol": 2.8}
{"conformer": "4", "shape": "C1-C2-C3-N4 -117°; C3-N4-O5-C6 -177°; N4-O5-C6-O7 1°; O5-C6-C8-F9 0°", "relative_energy_kj_per_mol": 3.4}
{"conformer": "5", "shape": "C1-C2-C3-N4 0°; C3-N4-O5-C6 -179°; N4-O5-C6-O7 0°; O5-C6-C8-F9 180°", "relative_energy_kj_per_mol": 3.8}

### CC/C=N/OC(=O)CNC(C)=O

{"conformer": "1", "shape": "C1-C2-C3-N4 117°; C3-N4-O5-C6 -180°; N4-O5-C6-O7 180°; O5-C6-C8-N9 180°; C6-C8-N9-C10 -174°", "relative_energy_kj_per_mol": 0.0}
{"conformer": "2", "shape": "C1-C2-C3-N4 -117°; C3-N4-O5-C6 -179°; N4-O5-C6-O7 180°; O5-C6-C8-N9 180°; C6-C8-N9-C10 -174°", "relative_energy_kj_per_mol": 0.0}
{"conformer": "3", "shape": "C1-C2-C3-N4 -1°; C3-N4-O5-C6 173°; N4-O5-C6-O7 -4°; O5-C6-C8-N9 177°; C6-C8-N9-C10 173°", "relative_energy_kj_per_mol": 2.0}
{"conformer": "4", "shape": "C1-C2-C3-N4 -117°; C3-N4-O5-C6 -175°; N4-O5-C6-O7 2°; O5-C6-C8-N9 -179°; C6-C8-N9-C10 178°", "relative_energy_kj_per_mol": 2.2}

### CC/C=N\OC(=O)CNC(C)=O

{"conformer": "1", "shape": "C1-C2-C3-N4 -82°; C3-N4-O5-C6 -179°; N4-O5-C6-O7 -180°; O5-C6-C8-N9 180°; C6-C8-N9-C10 -177°", "relative_energy_kj_per_mol": 0.0}
{"conformer": "2", "shape": "C1-C2-C3-N4 83°; C3-N4-O5-C6 178°; N4-O5-C6-O7 180°; O5-C6-C8-N9 -180°; C6-C8-N9-C10 -179°", "relative_energy_kj_per_mol": 0.0}
{"conformer": "3", "shape": "C1-C2-C3-N4 83°; C3-N4-O5-C6 -180°; N4-O5-C6-O7 -180°; O5-C6-C8-N9 180°; C6-C8-N9-C10 -176°", "relative_energy_kj_per_mol": 1.1}
{"conformer": "4", "shape": "C1-C2-C3-N4 84°; C3-N4-O5-C6 176°; N4-O5-C6-O7 -1°; O5-C6-C8-N9 180°; C6-C8-N9-C10 -175°", "relative_energy_kj_per_mol": 3.7}